# Heats of reaction, computed (isolated molecules, 298.15 K, machine-learned potential, ±3 kJ/mol)

| reaction | reaction enthalpy (kJ/mol) | Gibbs energy of reaction (kJ/mol) |
| --- | --- | --- |
| CSC1CCCC(S(C)(=O)=O)C1 + ClCl (chlorine) → CSC1CC(S(C)(=O)=O)CCC1Cl + Cl (hydrogen chloride) | -129 | -125 |
| CSC1CCCC(S(C)(=O)=O)C1 + OO (hydrogen peroxide) → CS(=O)C1CCCC(S(C)(=O)=O)C1 + O (water) | -219 | -212 |
| CSC1CCCC(S(C)(=O)=O)C1 + ClCl (chlorine) → CSC1CCCC(S(C)(=O)=O)C1Cl + Cl (hydrogen chloride) | -118 | -113 |